Computed reaction energies (gas phase, 298.15 K, ±0.6 to 1.2 kcal/mol)

reaction: ΔH (kcal/mol), Gibbs energy of reaction (kcal/mol)
C=Cc1cc(N)ccn1 + nitric acid (O[N+](=O)[O-]) -> C=Cc1nccc(N)c1[N+](=O)[O-] + water (O): -26.5, -24.9
C=Cc1cc(N)ccn1 + hydrogen chloride (Cl) -> CC(Cl)c1cc(N)ccn1: -14.7, -4.0
C=Cc1cc(N)ccn1 + hydrogen bromide (Br) -> CC(Br)c1cc(N)ccn1: -16.3, -5.6
C=Cc1cc(N)ccn1 + chlorine (ClCl) -> C=Cc1nccc(N)c1Cl + hydrogen chloride (Cl): -29.1, -28.6
C=Cc1cc(N)ccn1 + bromine (BrBr) -> Nc1ccnc(C(Br)CBr)c1: -27.2, -15.9
C=Cc1cc(N)ccn1 + hydrogen bromide (Br) -> Nc1ccnc(CCBr)c1: -16.0, -5.2
C=Cc1cc(N)ccn1 + water (O) -> CC(O)c1cc(N)ccn1: -11.9, -0.6
C=Cc1cc(N)ccn1 + hydrogen ([H][H]) -> CCc1cc(N)ccn1: -28.2, -19.9
CS(=O)(=O)COB(O)O + chlorine (ClCl) -> CS(=O)(=O)C(Cl)OB(O)O + hydrogen chloride (Cl): -26.1, -25.5
CS(=O)(=O)COB(O)O + chlorine (ClCl) -> O=S(=O)(CCl)COB(O)O + hydrogen chloride (Cl): -22.6, -22.5
COC(=O)C(N)C(=O)OCc1ccccc1 + methane (C) -> CC(N)C(=O)OCc1ccccc1 + methyl formate (COC=O): 5.4, 2.9
COC(=O)C(N)C(=O)OCc1ccccc1 + chlorine (ClCl) -> COC(=O)C(N)C(=O)OCc1ccccc1Cl + hydrogen chloride (Cl): -29.0, -28.1
COC(=O)C(N)C(=O)OCc1ccccc1 + chlorine (ClCl) -> COC(=O)C(N)(Cl)C(=O)OCc1ccccc1 + hydrogen chloride (Cl): -26.6, -25.9
COC(=O)C(N)C(=O)OCc1ccccc1 + chlorine (ClCl) -> COC(=O)C(N)C(=O)OCc1cccc(Cl)c1 + hydrogen chloride (Cl): -29.3, -28.7
COC(=O)C(N)C(=O)OCc1ccccc1 + nitric acid (O[N+](=O)[O-]) -> COC(=O)C(N)C(=O)OCc1ccc([N+](=O)[O-])cc1 + water (O): -30.0, -28.4
COC(=O)C(N)C(=O)OCc1ccccc1 + water (O) -> methanol (CO) + NC(C(=O)O)C(=O)OCc1ccccc1: 3.8, 3.1
COC(=O)C(N)C(=O)OCc1ccccc1 + nitric acid (O[N+](=O)[O-]) -> COC(=O)C(N)C(=O)OCc1cccc([N+](=O)[O-])c1 + water (O): -31.1, -29.1
COC(=O)C(N)C(=O)OCc1ccccc1 + water (O) -> COC(=O)C(N)C(=O)O + benzyl alcohol (OCc1ccccc1): 3.9, 1.6
C#Cc1ccc2cccc(-c3ccccc3)c2c1 + nitric acid (O[N+](=O)[O-]) -> C#Cc1ccc2cccc(-c3ccc([N+](=O)[O-])cc3)c2c1 + water (O): -30.5, -28.8
C#Cc1ccc2cccc(-c3ccccc3)c2c1 + nitric acid (O[N+](=O)[O-]) -> C#Cc1ccc2c([N+](=O)[O-])ccc(-c3ccccc3)c2c1 + water (O): -26.6, -25.1
C#Cc1ccc2cccc(-c3ccccc3)c2c1 + chlorine (ClCl) -> C#Cc1ccc2cccc(-c3ccc(Cl)cc3)c2c1 + hydrogen chloride (Cl): -28.8, -28.2
C#Cc1ccc2cccc(-c3ccccc3)c2c1 + hydrogen ([H][H]) -> C=Cc1ccc2cccc(-c3ccccc3)c2c1: -41.4, -32.5
C#Cc1ccc2cccc(-c3ccccc3)c2c1 + chlorine (ClCl) -> C#Cc1cc(Cl)c2cccc(-c3ccccc3)c2c1 + hydrogen chloride (Cl): -28.7, -28.0
C#Cc1ccc2cccc(-c3ccccc3)c2c1 + methane (C) -> acetylene (C#C) + Cc1ccc2cccc(-c3ccccc3)c2c1: 8.4, 7.8
O=S(=O)(Nc1ccccn1)c1cnc2nccnc2n1 + nitric acid (O[N+](=O)[O-]) -> O=[N+]([O-])c1cnc2nc(S(=O)(=O)Nc3ccccn3)cnc2n1 + water (O): -23.3, -22.0
O=S(=O)(Nc1ccccn1)c1cnc2nccnc2n1 + nitric acid (O[N+](=O)[O-]) -> O=[N+]([O-])c1cnc2ncc(S(=O)(=O)Nc3ccccn3)nc2n1 + water (O): -23.6, -22.1
O=S(=O)(Nc1ccccn1)c1cnc2nccnc2n1 + chlorine (ClCl) -> O=S(=O)(Nc1ccccn1)c1cnc2ncc(Cl)nc2n1 + hydrogen chloride (Cl): -29.5, -28.9
O=S(=O)(Nc1ccccn1)c1cnc2nccnc2n1 + chlorine (ClCl) -> O=S(=O)(Nc1cccc(Cl)n1)c1cnc2nccnc2n1 + hydrogen chloride (Cl): -29.8, -29.0
C=Cc1cccc2cc(Br)[nH]c12 + hydrogen chloride (Cl) -> CC(Cl)c1cccc2cc(Br)[nH]c12: -15.6, -4.8
C=Cc1cccc2cc(Br)[nH]c12 + 1,3-butadiene (C=CC=C) -> Brc1cc2cccc(C3CC=CCC3)c2[nH]1: -37.5, -22.0
C=Cc1cccc2cc(Br)[nH]c12 + nitric acid (O[N+](=O)[O-]) -> C=Cc1cccc2c([N+](=O)[O-])c(Br)[nH]c12 + water (O): -27.4, -25.9
C=Cc1cccc2cc(Br)[nH]c12 + hydrogen chloride (Cl) -> C=Cc1cccc2cc(Cl)[nH]c12 + hydrogen bromide (Br): 1.1, 1.1
C=Cc1cccc2cc(Br)[nH]c12 + hydrogen bromide (Br) -> BrCCc1cccc2cc(Br)[nH]c12: -15.5, -4.4
C=Cc1cccc2cc(Br)[nH]c12 + hydrogen chloride (Cl) -> ClCCc1cccc2cc(Br)[nH]c12: -13.4, -2.7
C=Cc1cccc2cc(Br)[nH]c12 + nitric acid (O[N+](=O)[O-]) -> C=Cc1c([N+](=O)[O-])ccc2cc(Br)[nH]c12 + water (O): -28.3, -26.5